# Calculated bonds broken and formed (gas phase, 298.15 K, bond dissociation enthalpies in kJ/mol, machine-learned potential, ±2 kJ/mol)

NC(=O)c1cncc(S)c1 + hydrogen sulfide (S) → Sc1cncc(S)c1 + formamide (NC=O); broken C-C in NC(=O)c1cncc(S)c1 420.1, S-H in hydrogen sulfide (S) 380.5; formed C-S in Sc1cncc(S)c1 367.3, C-H in formamide (NC=O) 392.6; ΔH 800.6 - 759.9 = 40.7 kJ/mol

NCc1cncc(-c2ccccc2)c1 + chlorine (ClCl) → NCCl + Clc1cncc(-c2ccccc2)c1; broken C-C in NCc1cncc(-c2ccccc2)c1 401.7, Cl-Cl in chlorine (ClCl) 242.0; formed C-Cl in NCCl 342.8, C-Cl in Clc1cncc(-c2ccccc2)c1 403.5; ΔH 643.7 - 746.3 = -102.6 kJ/mol

NCc1cncc(C=O)c1 + bromine (BrBr) → O=CBr + NCc1cncc(Br)c1; broken C-C in NCc1cncc(C=O)c1 411.1, Br-Br in bromine (BrBr) 192.5; formed C-Br in O=CBr 283.1, C-Br in NCc1cncc(Br)c1 342.1; ΔH 603.6 - 625.2 = -21.6 kJ/mol